Calculated geometry and vibrations (gas phase, Å, at the energy minimum)

CC(C)(C)c1cccc(/C=C\CBr)c1, C13H17Br:

31
CC(C)(C)c1cccc(/C=C\CBr)c1
H 0.315 1.190 -3.655
H 3.009 -1.185 1.310
C 0.539 0.963 2.404
C 2.566 -0.377 1.893
H -2.088 -1.462 -0.941
C -0.612 0.708 -1.775
H 0.470 -1.737 2.878
H 2.615 0.886 -2.802
H -3.721 -1.841 -1.545
H -3.997 0.401 -2.477
C 0.482 0.911 -2.623
C -3.076 -1.066 -1.146
H 3.154 0.527 1.736
C -3.055 0.135 -2.014
Br -3.855 -0.663 0.617
H -0.735 -1.347 1.653
C -1.973 0.873 -2.306
H -1.221 0.284 0.227
H 3.003 0.252 -0.469
H -0.521 1.126 2.215
C 1.770 0.739 -2.143
H 2.642 -0.644 2.947
H 0.701 -2.278 1.211
H 1.067 1.898 2.211
C -0.375 0.377 -0.441
C 1.098 -0.165 1.531
C 0.918 0.200 0.061
C 0.334 -1.460 1.832
H 0.660 0.712 3.459
H -2.099 1.667 -3.034
C 1.987 0.379 -0.814

Frequencies (harmonic, cm-1): 29, 45, 51, 97, 112, 150, 219, 235, 253, 278, 306, 323, 329, 337, 359, 387, 407, 459, 474, 487, 537, 581, 631, 680, 705, 725, 779, 817, 833, 906, 921, 930, 945, 953, 957, 965, 994, 997, 1016, 1041, 1049, 1055, 1114, 1143, 1167, 1194, 1221, 1240, 1246, 1246, 1270, 1305, 1329, 1353, 1401, 1401, 1430, 1437, 1459, 1488, 1491, 1492, 1496, 1511, 1514, 1523, 1528, 1625, 1651, 1685, 3025, 3027, 3032, 3101, 3103, 3108, 3109, 3110, 3111, 3115, 3149, 3172, 3175, 3185, 3187, 3192, 3213
Zero-point energy: 166.4 kcal/mol
Entropy at 298.15 K (vibrations below 60 cm^-1 counted as 60): 505.1 J/(mol K)
Rotational constants (GHz): 0.693, 0.337, 0.243

CC(C)(C)c1cccc(/C=C\CC#N)c1, C14H17N:

32
CC(C)(C)c1cccc(/C=C\CC#N)c1
H -1.834 1.588 2.600
H 3.402 -1.735 -2.619
C -0.412 2.226 0.244
H -3.384 -1.121 0.596
C 1.410 2.099 -1.334
C 0.279 0.103 -0.610
C -0.579 0.843 0.209
H -1.762 -1.449 2.497
H -3.096 0.131 -0.620
H 3.705 -2.261 -0.248
H -2.994 1.812 1.282
H 2.171 2.583 -1.931
C -1.655 0.115 1.006
H -0.302 -0.458 2.608
C 2.785 -1.234 -1.884
H -2.087 -1.318 -0.582
N 0.993 -3.843 -0.423
C 2.723 -1.876 -0.522
H -1.052 2.838 0.861
C -2.611 -0.591 0.037
H -3.210 0.500 2.437
H 2.379 0.309 -3.210
C -2.466 1.068 1.880
H -0.455 -1.681 1.341
C 0.571 2.847 -0.526
C 1.771 -2.988 -0.466
H 0.676 3.923 -0.491
C 1.281 0.706 -1.369
C 2.181 -0.090 -2.221
H 0.145 -0.968 -0.686
C -0.998 -0.931 1.915
H 2.425 -1.147 0.232

Frequencies (harmonic, cm-1): 29, 47, 50, 91, 112, 142, 201, 231, 244, 276, 290, 320, 325, 334, 348, 370, 387, 415, 458, 463, 484, 536, 547, 619, 676, 700, 723, 757, 813, 834, 914, 922, 928, 938, 948, 958, 964, 968, 992, 997, 1016, 1044, 1051, 1054, 1114, 1142, 1195, 1211, 1232, 1246, 1247, 1276, 1304, 1328, 1330, 1351, 1402, 1402, 1431, 1433, 1457, 1472, 1488, 1491, 1496, 1511, 1514, 1522, 1528, 1626, 1651, 1696, 2293, 3027, 3029, 3033, 3059, 3102, 3105, 3109, 3109, 3111, 3114, 3118, 3154, 3177, 3185, 3185, 3193, 3214
Zero-point energy: 171.4 kcal/mol
Entropy at 298.15 K (vibrations below 60 cm^-1 counted as 60): 507.3 J/(mol K)
Rotational constants (GHz): 0.762, 0.494, 0.332

CC(C)(C)c1cccc(/C=C/CC(F)(F)F)c1, C14H17F3:

34
CC(C)(C)c1cccc(/C=C/CC(F)(F)F)c1
C -0.829 -3.430 0.885
C 0.271 -2.370 1.005
F 0.808 4.338 -4.597
H -0.384 -4.422 0.794
H -1.457 -1.522 2.927
F -0.690 2.878 -4.089
H 1.740 4.029 -2.260
H 1.921 -1.925 2.345
C 0.728 3.632 -2.357
C 1.168 -2.471 -0.226
C -0.711 1.304 0.394
C 0.553 3.283 -3.813
C -1.848 0.495 2.362
F 1.383 2.301 -4.191
C -0.366 -0.992 1.145
H 0.610 -2.296 -1.146
H 1.574 -3.650 2.167
C -1.242 -0.742 2.211
H 0.024 4.430 -2.129
H -1.446 -3.248 0.005
H -1.093 3.272 -0.427
H 1.995 -1.762 -0.180
H 1.593 -3.474 -0.280
C -0.443 2.409 -0.534
H 0.539 -0.127 -0.589
C 1.122 -2.660 2.246
H 1.204 1.624 -1.587
C -0.117 0.042 0.250
H -2.526 0.665 3.187
H 0.524 -2.634 3.156
C -1.588 1.517 1.455
C 0.520 2.454 -1.460
H -2.060 2.483 1.572
H -1.480 -3.433 1.759

Frequencies (harmonic, cm-1): 9, 33, 41, 51, 83, 110, 130, 202, 231, 238, 249, 275, 290, 307, 322, 336, 350, 368, 387, 394, 460, 475, 481, 535, 543, 557, 610, 637, 666, 710, 713, 795, 831, 834, 871, 909, 919, 927, 946, 956, 962, 969, 991, 997, 1016, 1048, 1054, 1081, 1115, 1138, 1148, 1180, 1193, 1232, 1246, 1247, 1280, 1295, 1315, 1320, 1333, 1356, 1357, 1400, 1402, 1405, 1430, 1470, 1475, 1488, 1490, 1493, 1508, 1513, 1522, 1528, 1628, 1652, 1712, 3028, 3029, 3033, 3062, 3103, 3104, 3109, 3111, 3116, 3118, 3124, 3139, 3174, 3175, 3185, 3201, 3212
Zero-point energy: 175.5 kcal/mol
Entropy at 298.15 K (vibrations below 60 cm^-1 counted as 60): 548.8 J/(mol K)
Rotational constants (GHz): 0.856, 0.186, 0.164

CC(C)(C)c1cccc(/C=C\CC(F)(F)F)c1, C14H17F3:

34
CC(C)(C)c1cccc(/C=C\CC(F)(F)F)c1
H 0.386 2.863 3.044
C -3.302 -0.673 0.417
C -2.752 -1.640 -1.827
H 0.678 -0.437 -1.941
H -0.390 -0.906 -0.024
H 3.205 -1.720 -0.734
C 2.092 0.099 -0.366
H 3.819 0.868 0.717
C -0.223 -0.054 0.620
H 2.817 -1.453 0.971
C -1.016 1.397 2.364
C -2.564 -0.325 1.478
C 0.208 2.045 2.361
C 1.217 1.648 1.484
C 3.371 0.928 -0.275
C 1.559 0.189 -1.800
H -1.797 1.707 3.045
C 1.020 0.588 0.602
C -1.251 0.345 1.472
H -2.984 -0.523 2.459
H -2.087 0.231 -1.117
C 2.438 -1.360 -0.047
F -1.709 -2.357 -1.385
H 2.322 -0.146 -2.505
H 4.097 0.549 -0.993
C -2.974 -0.390 -1.017
F -3.820 -2.447 -1.802
H -3.808 0.128 -1.494
F -2.507 -1.347 -3.110
H 3.186 1.977 -0.508
H 1.291 1.216 -2.048
H 1.567 -2.008 -0.145
H 2.162 2.170 1.507
H -4.252 -1.161 0.595

Frequencies (harmonic, cm-1): 26, 40, 46, 53, 95, 114, 142, 200, 223, 236, 269, 280, 319, 324, 334, 343, 378, 390, 404, 419, 462, 476, 495, 537, 544, 554, 594, 654, 687, 708, 727, 764, 813, 834, 862, 919, 927, 935, 946, 955, 957, 964, 995, 1000, 1016, 1044, 1049, 1054, 1114, 1139, 1142, 1180, 1195, 1218, 1245, 1246, 1261, 1288, 1304, 1316, 1330, 1351, 1385, 1400, 1401, 1430, 1445, 1458, 1481, 1488, 1491, 1496, 1510, 1513, 1522, 1528, 1626, 1651, 1701, 3028, 3028, 3033, 3065, 3103, 3105, 3109, 3111, 3112, 3116, 3133, 3151, 3176, 3179, 3193, 3205, 3213
Zero-point energy: 175.9 kcal/mol
Entropy at 298.15 K (vibrations below 60 cm^-1 counted as 60): 540.9 J/(mol K)
Rotational constants (GHz): 0.663, 0.305, 0.231

CC(C)(C)c1cccc(/C=C/CCN)c1, C14H21N:

36
CC(C)(C)c1cccc(/C=C/CCN)c1
C 1.850 -1.953 0.165
H -0.620 -2.514 -4.541
H 2.716 -2.564 0.377
H -1.147 0.693 -2.789
C 1.200 -2.088 -1.064
H -2.150 -2.828 -1.904
H -0.045 -3.462 -3.171
C 1.396 -1.052 1.111
H 0.990 3.359 1.955
H 1.908 -0.969 2.059
H -0.426 1.698 4.884
C -0.673 -0.079 -3.395
H 0.980 -2.201 -3.872
C 0.078 -1.320 -1.362
H -1.287 2.418 3.519
C -0.306 2.107 3.878
H -1.168 1.231 1.473
H -2.638 -1.138 -1.773
C 0.264 1.061 2.973
H -2.674 -1.942 -3.343
H 1.581 -2.803 -1.777
C -2.123 -1.860 -2.405
H 0.346 0.240 -3.612
C -0.363 -0.413 -0.392
C -0.045 -2.467 -3.615
H 0.194 4.034 4.685
C 0.274 -0.259 0.839
N 0.638 3.998 2.657
H -1.219 -0.151 -4.337
H 1.588 3.021 4.319
C -0.259 0.727 1.788
H 1.267 4.788 2.679
C 0.600 3.333 3.956
C -0.676 -1.436 -2.682
H 1.182 0.588 3.310
H -1.233 0.202 -0.591

Frequencies (harmonic, cm-1): 11, 37, 58, 79, 99, 124, 160, 208, 231, 246, 268, 274, 298, 316, 323, 337, 351, 361, 387, 415, 452, 484, 511, 535, 623, 631, 713, 717, 797, 822, 839, 843, 901, 907, 916, 923, 925, 946, 956, 962, 989, 997, 1006, 1016, 1047, 1054, 1114, 1119, 1127, 1148, 1171, 1198, 1216, 1235, 1246, 1247, 1308, 1316, 1324, 1337, 1348, 1354, 1371, 1400, 1401, 1425, 1429, 1454, 1481, 1487, 1490, 1495, 1510, 1513, 1522, 1525, 1532, 1631, 1647, 1654, 1706, 2971, 3028, 3028, 3033, 3034, 3076, 3092, 3103, 3104, 3110, 3110, 3115, 3117, 3134, 3141, 3166, 3180, 3198, 3214, 3500, 3590
Zero-point energy: 201.0 kcal/mol
Entropy at 298.15 K (vibrations below 60 cm^-1 counted as 60): 529.7 J/(mol K)
Rotational constants (GHz): 1.221, 0.244, 0.224

CC(C)(C)c1cccc(/C=C\CCN)c1, C14H21N:

36
CC(C)(C)c1cccc(/C=C\CCN)c1
C -0.023 -3.188 -0.554
H -0.393 -3.830 -1.356
H 1.895 1.179 -0.712
H -2.319 -3.176 0.960
N -0.086 2.434 -2.052
H 0.871 1.037 3.735
C -2.366 -2.569 0.057
H 1.791 2.260 -2.923
H -2.757 -3.194 -0.748
C 1.339 2.759 -2.065
C -0.308 -1.677 2.083
H -1.823 -0.415 -1.545
H 0.965 -2.822 -0.835
H 0.254 -1.327 4.120
H -0.224 0.644 -0.376
C 0.792 2.394 1.454
H 1.538 3.832 -2.172
H -0.574 -2.708 2.272
H -1.513 -1.924 -2.409
H -0.176 -0.854 -1.985
C 0.507 0.429 2.916
H -3.070 -1.755 0.233
H 3.076 2.478 -0.859
H 0.085 -3.796 0.343
H 1.676 4.004 0.497
C -0.988 -2.019 -0.329
C -0.454 -1.141 0.798
C -1.130 -1.251 -1.640
C 2.007 2.259 -0.788
H 0.543 3.046 2.284
C 1.467 2.940 0.432
H -0.526 2.741 -2.909
C 0.402 0.984 1.640
H -0.541 2.931 -1.295
C -0.097 0.192 0.597
C 0.161 -0.898 3.132

Frequencies (harmonic, cm-1): 22, 45, 72, 93, 111, 138, 178, 215, 232, 259, 275, 282, 299, 324, 328, 341, 350, 389, 412, 456, 460, 478, 533, 536, 606, 686, 704, 727, 760, 813, 826, 849, 886, 900, 923, 936, 944, 956, 959, 972, 989, 995, 1004, 1015, 1049, 1053, 1108, 1112, 1121, 1146, 1169, 1192, 1211, 1229, 1244, 1247, 1284, 1310, 1323, 1340, 1355, 1362, 1398, 1403, 1425, 1429, 1445, 1461, 1486, 1488, 1490, 1491, 1508, 1512, 1520, 1522, 1528, 1624, 1649, 1653, 1694, 2976, 3026, 3028, 3033, 3033, 3077, 3101, 3103, 3109, 3111, 3112, 3115, 3116, 3127, 3149, 3171, 3180, 3197, 3203, 3492, 3583
Zero-point energy: 201.4 kcal/mol
Entropy at 298.15 K (vibrations below 60 cm^-1 counted as 60): 519.0 J/(mol K)
Rotational constants (GHz): 0.786, 0.433, 0.311